**Heats of reaction, calculated (gas phase, 298.15 K, ±3 kJ/mol)**

| reaction | type | reaction enthalpy (kJ/mol) | Gibbs energy of reaction (kJ/mol) |
| --- | --- | --- | --- |
| Cc1nc(C(C)C)cs1 + C (methane) ⇌ CC (ethane) + CCc1csc(C)n1 | exchange of groups with methane | 18 | 13 |
| Cc1nc(C(C)C)cs1 + ClCl (chlorine) ⇌ Cc1nc(C(C)C)c(Cl)s1 + Cl (hydrogen chloride) | chlorination of the aromatic ring | -105 | -104 |
| Cc1nc(C(C)C)cs1 + C (methane) ⇌ CCC (propane) + Cc1csc(C)n1 | exchange of groups with methane | 18 | 10 |
| Cc1nc(C(C)C)cs1 + O[N+](=O)[O-] (nitric acid) ⇌ Cc1nc(C(C)C)c([N+](=O)[O-])s1 + O (water) | nitration of the aromatic ring with nitric acid | -103 | -97 |
| Cc1nc(C(F)(F)F)cs1 + O[N+](=O)[O-] (nitric acid) ⇌ Cc1nc(C(F)(F)F)c([N+](=O)[O-])s1 + O (water) | nitration of the aromatic ring with nitric acid | -71 | -64 |
| Cc1nc(C(F)(F)F)cs1 + ClCl (chlorine) ⇌ FC(F)(F)c1csc(CCl)n1 + Cl (hydrogen chloride) | chlorination of a saturated carbon | -104 | -99 |
| Cc1nc(C(F)(F)F)cs1 + C (methane) ⇌ Cc1csc(C)n1 + FC(F)F (fluoroform) | exchange of groups with methane | 11 | 3 |
| Cc1nc(C(F)(F)F)cs1 + ClCl (chlorine) ⇌ Cc1nc(C(F)(F)F)c(Cl)s1 + Cl (hydrogen chloride) | chlorination of the aromatic ring | -89 | -87 |
| Cc1nc(Cl)cs1 + O[N+](=O)[O-] (nitric acid) ⇌ Cc1nc(Cl)c([N+](=O)[O-])s1 + O (water) | nitration of the aromatic ring with nitric acid | -88 | -83 |
| Cc1nc(Cl)cs1 + ClCl (chlorine) ⇌ Cc1nc(Cl)c(Cl)s1 + Cl (hydrogen chloride) | chlorination of the aromatic ring | -100 | -98 |
| Cc1nc(Cl)cs1 + ClCl (chlorine) ⇌ ClCc1nc(Cl)cs1 + Cl (hydrogen chloride) | chlorination of a saturated carbon | -103 | -99 |
| Cc1nc(N(C)C)cs1 + O[N+](=O)[O-] (nitric acid) ⇌ Cc1nc(N(C)C)c([N+](=O)[O-])s1 + O (water) | nitration of the aromatic ring with nitric acid | -103 | -97 |
| Cc1nc(N(C)C)cs1 + ClCl (chlorine) ⇌ Cc1nc(N(C)CCl)cs1 + Cl (hydrogen chloride) | chlorination of a saturated carbon | -141 | -138 |
| Cc1nc(N(C)C)cs1 + ClCl (chlorine) ⇌ Cc1nc(N(C)C)c(Cl)s1 + Cl (hydrogen chloride) | chlorination of the aromatic ring | -92 | -90 |
| Cc1nc(N(C)C)cs1 + ClCl (chlorine) ⇌ CN(C)c1csc(CCl)n1 + Cl (hydrogen chloride) | chlorination of a saturated carbon | -106 | -102 |
| Cc1nc(O)cs1 + ClCl (chlorine) ⇌ Oc1csc(CCl)n1 + Cl (hydrogen chloride) | chlorination of a saturated carbon | -105 | -101 |
| Cc1nc(O)cs1 + ClCl (chlorine) ⇌ Cc1nc(O)c(Cl)s1 + Cl (hydrogen chloride) | chlorination of the aromatic ring | -98 | -97 |
| Cc1nc(S)cs1 + O[N+](=O)[O-] (nitric acid) ⇌ Cc1nc(S)c([N+](=O)[O-])s1 + O (water) | nitration of the aromatic ring with nitric acid | -111 | -100 |
| Cc1nc(S)cs1 + ClCl (chlorine) ⇌ Cc1nc(S)c(Cl)s1 + Cl (hydrogen chloride) | chlorination of the aromatic ring | -105 | -101 |
| Cc1nc(S)cs1 + ClCl (chlorine) ⇌ Sc1csc(CCl)n1 + Cl (hydrogen chloride) | chlorination of a saturated carbon | -104 | -100 |